Geometry (computed, isolated molecules, Å, at the energy minimum)

23
C9H12O2
H -1.7264 0.9608 -3.0717
C 1.3801 0.4759 0.8225
H 3.3491 1.6134 4.0904
C -2.4990 -0.7278 -1.9967
C 2.0363 0.4536 2.1404
C 0.1710 -0.0830 0.6532
C -1.9097 -0.1031 -3.2265
H -0.3007 -0.5484 1.5117
C 3.9342 1.0956 3.3348
C -0.5336 -0.1001 -0.6061
H -0.9541 -0.5646 -3.4774
H 1.9071 0.9580 0.0111
H -2.5799 -0.2167 -4.0747
H -4.1098 -1.7793 -1.1223
O 1.5898 -0.0450 3.1454
H -0.0476 0.3706 -1.4525
C -1.7446 -0.6732 -0.7530
H 4.8593 1.6240 3.1361
H -4.2820 -1.3951 -2.9236
C -3.6971 -1.3337 -2.0170
H 4.1343 0.0825 3.6734
O 3.2300 1.0734 2.0903
H -2.2066 -1.1375 0.1121
SMILES: C=C(C)/C=C/C=C/C(=O)OC

23
C9H12O2
H 3.2050 -2.5306 -2.2898
C 1.5747 -0.8913 -1.0177
H -0.2500 -0.4534 -0.0301
C -2.8444 2.9228 2.2446
H 2.0169 1.6170 -0.4302
H -3.0853 3.8896 2.6708
H -2.8441 2.1530 3.0117
H 0.6639 3.2032 0.7000
H 2.1221 -4.0299 -2.2490
H 2.5302 -0.4842 -1.3349
H -3.5609 2.6535 1.4728
C 2.2703 -2.9895 -1.9971
O -1.5379 3.0660 1.6822
H -0.8125 -2.3823 -1.3739
O -1.6817 0.9136 1.0627
C 1.3311 -2.2893 -1.3405
C 0.0301 -2.9089 -0.9251
C 1.0432 1.2883 -0.0825
C -1.0577 1.9485 1.1025
H -0.0981 -2.8560 0.1563
C 0.7103 -0.0894 -0.3623
H -0.0118 -3.9522 -1.2285
C 0.2867 2.2015 0.5578
SMILES: C=C(C)/C=C/C=C\C(=O)OC

23
C9H12O2
C 0.3280 0.0022 0.4105
C 3.6927 2.9843 -1.1674
C -0.2027 -0.8671 1.4361
H 3.8885 2.4296 -2.0812
O 3.1453 2.1194 -0.1683
H -0.1978 0.1410 -0.5212
C 1.4836 0.6705 0.5633
H -3.2111 -1.3078 -1.4903
O 1.4348 1.7344 -1.5752
H -2.3235 0.0342 -0.7683
C -2.3836 -1.7570 0.4238
H 2.0802 0.5948 1.4619
H -3.4617 -3.0926 1.6627
H -4.2155 -2.7361 0.0123
C -2.3368 -1.0477 -0.8982
C -3.4110 -2.5737 0.7155
H -1.4477 -1.3229 -1.4653
H 4.6141 3.3691 -0.7466
H 3.0014 3.7941 -1.3857
C -1.3397 -1.5993 1.4329
H -1.5227 -2.1784 2.3313
C 1.9796 1.5432 -0.5143
H 0.4053 -0.9342 2.3316
SMILES: C=C(C)/C=C\C=C\C(=O)OC